Computed tautomeric equilibria (gas phase, 298.15 K, ±0.4 kcal/mol):

tautomer A	tautomer B	ΔH (A to B) (kcal/mol)	ΔG (A to B) (kcal/mol)	B at equilibrium (%)
CC(=O)OP(=O)(O)O	C=C(O)OP(=O)(O)O	24.0	24.3	<1
CCC(=O)OP(=O)(O)O	CC=C(O)OP(=O)(O)O	22.3	22.0	<1
NCC(=O)OP(=O)(O)O	N=CC(O)OP(=O)(O)O	16.9	17.7	<1
NCC(=O)OP(=O)(O)O	NC=C(O)OP(=O)(O)O	19.9	20.8	<1
O=C(CF)OP(=O)(O)O	O=P(O)(O)OC(O)=CF	22.9	22.7	<1
O=C(CO)OP(=O)(O)O	O=P(O)(O)OC(O)=CO	21.9	22.5	<1
O=C(CO)OP(=O)(O)O	O=CC(O)OP(=O)(O)O	10.4	11.9	<1
C=C(C)CC(=O)S	C=C(C)C=C(O)S	14.6	14.6	<1
C=C(C)CC(=O)S	C=C(C)CC(O)=S	4.6	4.8	<1
CC#CCC(=O)S	CC#CCC(O)=S	5.7	6.1	<1
CC#CCC(=O)S	CC#CC=C(O)S	10.9	10.9	<1
CC(=O)CCC(=O)S	C=C(O)CCC(=O)S	12.0	13.0	<1
CC(=O)CCC(=O)S	CC(O)=CCC(=O)S	9.1	10.1	<1
CC(=O)CCC(=O)S	C=C(O)CC=C(O)S	28.7	29.6	<1
CC(=O)CCC(=O)S	CC(O)=CCC(O)=S	14.0	15.2	<1